# Torsional energies (calculated, gas phase, the rest relaxed at each angle, atoms numbered as in the SMILES, hydrogens last, ±0.4 kJ/mol)

## N#C[C@@H](Br)CC=O

C3-C5-C6-O7 angle (degrees)  torsional energy (kJ/mol)
0                            0.2
30                           2.0
60                           6.5
90                           7.2
120                          6.8
150                          8.2
180                          9.9
210                          9.7
240                          10.7
270                          14.3
300                          16.8
330                          8.6

## FC(F)Cc1ccncc1

C2-C4-C5-C6 angle (degrees)  torsional energy (kJ/mol)
0                            6.6
30                           4.5
60                           1.4
90                           0.0
120                          1.3
150                          4.4
180                          6.6
210                          4.4
240                          1.3
270                          0.0
300                          1.4
330                          4.5

## Nc1ccc(-c2ccc([SiH3])[nH]2)cc1

C4-C5-C6-C7 angle (degrees)  torsional energy (kJ/mol)
0                            1.7
30                           0.0
60                           4.7
90                           10.0
120                          4.6
150                          0.0
180                          1.7
210                          0.0
240                          4.6
270                          10.0
300                          4.7
330                          0.0

## O=CCCBr

C2-C3-C4-Br5 angle (degrees)  torsional energy (kJ/mol)
0                             20.1
30                            10.2
60                            0.0
90                            6.2
120                           13.3
150                           6.8
180                           2.7
210                           6.8
240                           13.3
270                           6.2
300                           0.0
330                           10.2

## CC#C[C@@H]1C=CCC[C@@H]1c1ccncc1

C8-C9-C10-C11 angle (degrees)  torsional energy (kJ/mol)
0                              3.5
30                             9.0
60                             7.9
90                             9.6
120                            3.4
150                            0.0
180                            3.4
210                            9.0
240                            8.0
270                            9.7
300                            3.8
330                            0.0